**Calculated reaction thermochemistry (isolated molecules, 298.15 K, ±3 kJ/mol)**

reaction: type | reaction enthalpy (kJ/mol)
O=[N+]([O-])OCCF + C = CCF + CO[N+](=O)[O-]: exchange of groups with methane | 9
O=[N+]([O-])OCCF + ClCl = O=[N+]([O-])OC(Cl)CF + Cl: chlorination of a saturated carbon | -119
NC(=O)C1CC(O)OC1=O = NC(=O)C1C=COC1=O + O: loss of water | 83
NC(=O)C1CC(O)OC1=O + C = CC1CC(O)OC1=O + NC=O: exchange of groups with methane | 44
COc1csc(S(C)(=O)=O)n1 + O[N+](=O)[O-] = COc1nc(S(C)(=O)=O)sc1[N+](=O)[O-] + O: nitration of the aromatic ring with nitric acid | -90
COc1csc(S(C)(=O)=O)n1 + ClCl = COc1nc(S(C)(=O)=O)sc1Cl + Cl: chlorination of the aromatic ring | -97
COC(=O)C(N)C(=O)OCC(C)C + C = CC + CCCOC(=O)C(N)C(=O)OC: exchange of groups with methane | 20
COC(=O)C(N)C(=O)OCC(C)C + ClCl = COC(=O)C(N)C(=O)OC(Cl)C(C)C + Cl: chlorination of a saturated carbon | -122
C=CCC1CCCNC1NC=O + C = C=CC + CC1CCCNC1NC=O: exchange of groups with methane | 8
C=CCC1CCCNC1NC=O + BrBr = O=CNC1NCCCC1CC(Br)CBr: addition of bromine to the C=C bond | -120
OCCC=CC=Nc1ccccc1 + O[N+](=O)[O-] = O=[N+]([O-])c1ccc(N=CC=CCCO)cc1 + O: nitration of the aromatic ring with nitric acid | -130